Distorted molecules, calculated positions (Å) and forces (kJ/mol/Å, ±0.9). Atoms in the order of the SMILES, hydrogens last

**CC(=O)NC(=S)CP(C)C**

Energy above the relaxed shape: 248.4 kJ/mol

22
positions, forces
C -0.788 -3.276 0.404 -1.1 -22.3 3.8
C -0.260 -2.035 -0.269 -176.3 117.0 47.1
O 0.812 -1.987 -0.825 89.1 -6.9 -40.4
N -1.143 -0.962 -0.179 134.5 54.2 -86.2
C -1.077 0.685 -0.897 -62.5 -784.9 350.6
S -2.368 1.305 -0.464 -402.3 352.0 73.6
C 0.115 0.710 -1.489 342.8 244.4 -302.2
P 1.467 1.495 -0.446 22.3 9.4 25.8
C 0.644 3.046 0.076 3.3 3.0 -5.5
C 1.368 0.580 1.142 -6.0 0.0 -0.4
H -1.617 -3.683 -0.175 4.0 -0.4 1.5
H 0.007 -4.009 0.455 3.5 -9.1 2.6
H -1.154 -3.054 1.407 2.8 -1.2 -2.9
H -1.999 -1.127 0.329 -10.5 15.0 -7.5
H 0.573 -0.130 -2.002 -58.3 -33.4 39.7
H -0.168 1.482 -2.202 116.2 59.5 -89.0
H 0.515 3.704 -0.782 0.0 2.4 0.0
H 1.301 3.544 0.791 -3.1 -2.8 -1.8
H -0.328 2.877 0.541 1.3 2.4 5.1
H 2.037 1.081 1.842 3.1 5.1 -4.3
H 1.719 -0.441 1.007 -5.9 1.4 -3.9
H 0.363 0.579 1.569 3.2 -4.6 -5.4

**N#CC[C@@H](S)C=O**

Energy above the relaxed shape: 67.1 kJ/mol

12
positions, forces
N 0.140 0.784 2.590 2.8 0.6 6.8
C -0.308 0.789 1.526 -3.2 -1.9 -4.8
C -0.809 0.806 0.153 1.6 -45.2 5.8
C 0.087 -0.004 -0.784 67.3 -131.2 -67.7
S 1.823 0.518 -0.801 10.2 17.7 0.7
C 0.082 -1.567 -0.587 -725.5 457.7 670.2
O -0.747 -1.968 0.301 301.6 31.1 -305.5
H -1.815 0.389 0.146 0.1 -0.4 0.4
H -0.852 1.840 -0.185 5.4 -3.6 -5.7
H -0.242 0.156 -1.814 0.3 13.7 -1.8
H 2.043 0.295 0.503 -0.3 -1.4 -1.7
H 0.679 -2.113 -1.119 339.8 -337.0 -296.5

**O=C(O)[C@@H](Br)COC(F)(F)F**

Energy above the relaxed shape: 98.1 kJ/mol

15
positions, forces
O -0.316 2.070 -0.728 6.5 -5.6 3.7
C -0.353 1.106 -1.441 -21.8 -20.1 -22.7
O -1.097 1.014 -2.551 -1.0 5.2 0.3
C 0.444 -0.158 -1.208 -158.0 -309.2 -158.9
Br 2.125 0.037 -2.156 -10.8 -3.7 3.5
C 0.745 -0.366 0.255 -14.5 -26.9 -13.7
O -0.524 -0.655 0.857 0.0 0.2 2.7
C -0.502 -0.772 2.193 -0.6 -2.7 -1.2
F 0.315 -1.752 2.599 -0.5 0.9 0.9
F -0.091 0.344 2.797 0.6 2.1 2.2
F -1.724 -1.049 2.604 1.9 0.6 -0.5
H -1.553 1.859 -2.653 1.5 0.5 -0.1
H -0.208 -1.272 -1.774 196.3 353.6 186.3
H 1.167 0.541 0.683 -0.2 4.0 -3.2
H 1.421 -1.207 0.389 0.7 0.8 0.5

**O=C=C/C=C\C=O**

Energy above the relaxed shape: 350.9 kJ/mol

11
positions, forces
O 1.139 0.182 3.405 -125.2 -168.1 -376.9
C 0.761 -0.212 2.338 -41.2 93.9 -69.1
C 0.274 -0.478 0.926 264.2 533.2 1016.6
C -0.170 0.627 0.323 -58.5 662.2 -286.9
C -0.390 0.761 -0.985 -190.1 -648.1 -353.9
C -0.507 -0.760 -1.705 263.7 193.2 52.9
O 0.004 -1.790 -1.198 -213.4 218.1 -224.6
H 0.313 -1.369 0.643 32.3 -672.8 -215.4
H -0.157 1.756 0.448 34.9 -132.8 259.6
H -0.868 1.473 -1.656 39.4 49.3 86.7
H -0.793 -0.571 -2.806 -5.9 -128.0 111.0